Computed geometry (gas phase, Å, at the energy minimum)

43
C11H27N3SSi
H -0.80 1.32 -1.96
C 2.68 -0.11 -1.87
H -0.81 -1.85 3.07
C 1.99 0.89 2.29
H -0.86 -0.14 3.52
H 2.43 -2.42 2.19
H 0.42 -1.17 4.13
H -3.36 -1.09 -0.46
H 0.90 2.35 -0.47
H 2.50 0.12 -2.92
N 0.01 0.10 -3.42
C -0.28 -0.03 0.37
H 1.39 2.21 -2.17
C -2.50 -0.42 -0.55
H 2.61 -1.81 0.54
H -2.99 0.98 2.06
C 1.89 -2.04 1.32
H 1.40 1.79 2.49
H -4.49 0.26 1.41
H -0.64 0.42 -4.13
Si 0.89 -0.53 1.78
C 0.38 -0.19 -1.00
C -0.20 -0.96 3.26
H 2.71 1.12 1.51
C 1.64 1.91 -1.15
H 2.70 -1.19 -1.74
H -4.34 2.02 1.59
H 2.53 0.64 3.21
C -0.60 0.25 -2.10
C -3.80 1.11 1.35
H 2.61 2.33 -0.89
H -0.53 1.03 0.50
H -1.90 -0.88 1.33
H 0.18 -0.88 -3.61
N 1.69 0.47 -0.98
S -3.17 1.29 -0.33
H 0.57 -1.26 -1.15
N -1.51 -0.84 0.40
H -2.63 -0.15 -2.69
H 1.24 -2.84 0.97
H -1.73 -1.57 -2.16
C -1.91 -0.51 -1.95
H 3.66 0.28 -1.59

Structure: CS[C@H]1C[C@H](N)[C@@H](N(C)C)[C@H]([Si](C)(C)C)N1

36
C10H19N5OS
S 1.12 0.93 -1.99
H 1.82 -0.19 -3.93
N 0.18 -3.94 2.30
O -0.73 -1.45 -0.99
C -1.45 -2.50 -0.45
H 2.27 -1.12 -2.50
H -1.77 0.91 -1.26
C -1.70 0.62 -0.21
C 1.47 -0.54 -2.96
N 0.98 3.22 2.00
H 1.50 3.14 -0.07
H 0.92 0.80 1.71
H 1.91 3.03 2.36
C 1.29 1.19 0.76
C -0.59 2.87 0.18
N 0.90 -4.56 1.32
C -1.62 1.86 0.67
H -2.31 -2.19 0.13
N -0.63 -3.30 0.45
H 2.38 1.18 0.81
H 0.69 -4.42 -0.80
H 1.53 -0.65 -0.29
H 0.87 4.22 1.96
H -2.61 0.06 0.02
H 0.59 -1.15 -3.08
H -1.76 -3.14 -1.27
C 0.84 2.65 0.65
C 0.86 0.21 -0.34
C -0.54 -0.35 -0.08
H -1.41 1.59 1.71
H -2.61 2.33 0.67
C 0.38 -4.14 0.19
H -0.51 -0.75 0.94
N -0.73 -3.19 1.79
H -0.62 2.89 -0.92
H -0.88 3.87 0.50

Structure: CS[C@H]1C[C@H](N)CCC[C@H]1OCn1cnnn1

26
C7H14F2N2S
H -0.91 1.98 4.06
C -0.57 -0.02 0.93
C -1.44 -0.96 0.10
C -0.38 1.52 3.22
F 2.43 2.01 -1.33
H 0.19 -0.61 1.46
H 0.16 2.30 2.69
C -0.64 -1.63 -1.02
H 0.81 -3.04 -1.19
H 0.31 0.77 3.61
H 0.78 1.64 0.59
H -1.35 -2.12 -1.70
C 0.92 0.23 -1.04
H -1.89 -1.72 0.75
N 0.11 -0.69 -1.84
H -2.25 -0.39 -0.35
H 2.21 0.62 -2.75
H -0.14 -3.25 0.13
N 0.33 -2.55 -0.44
H -0.55 -0.15 -2.39
H 1.70 -0.36 -0.56
S -1.63 0.75 2.18
H -0.64 1.61 -0.46
C 0.12 0.98 0.02
F 0.71 1.92 -2.68
C 1.62 1.16 -2.01

Structure: CS[C@H]1C[C@H](N)N[C@@H](C(F)F)C1

26
C7H14F2N2S
H 1.71 -0.39 -1.35
N 0.65 1.34 -0.94
C -0.28 -0.96 -0.83
H -0.19 -1.96 -1.26
C -2.76 -1.63 1.08
C 0.70 -0.02 -1.51
F 2.32 1.68 2.25
C 2.21 1.40 0.92
H -1.15 0.75 1.23
C -0.11 0.40 1.28
H -2.95 -1.80 0.02
H 0.95 -1.42 0.85
H 0.18 0.37 2.33
S -1.11 -2.18 1.55
H -0.50 0.26 -3.12
H -1.30 -0.60 -1.03
H 0.42 2.42 0.80
H -2.92 -0.58 1.32
C -0.04 -1.00 0.67
H 1.06 0.67 -3.38
H -3.45 -2.23 1.66
N 0.46 -0.00 -2.93
F 2.77 0.17 0.74
H 2.79 2.12 0.36
H -0.22 1.77 -1.23
C 0.75 1.42 0.52

Structure: CS[C@H]1C[C@@H](N)N[C@H](C(F)F)C1

26
C7H14F2N2S
H -0.00 -1.90 -1.98
H -0.33 3.03 3.55
C -0.37 -1.37 -0.04
H 1.64 1.08 -0.86
H 0.37 2.18 -1.40
C -0.10 1.07 0.40
H -1.47 -1.31 -0.13
H 1.68 0.02 -3.11
S 0.55 2.37 1.47
H -1.18 1.25 0.28
H 1.19 -0.47 1.12
H 1.02 -2.92 0.59
N 0.30 -1.19 -1.32
H -1.02 0.28 -2.08
H -0.40 -0.46 1.90
C -0.56 2.21 2.88
C -0.05 -2.76 0.45
C 0.12 -0.33 0.95
F -0.50 -3.69 -0.44
C 0.56 1.19 -0.97
H -0.41 1.27 3.40
C 0.05 0.11 -1.92
H -1.59 2.30 2.56
F -0.68 -3.00 1.63
N 0.68 0.09 -3.22
H 0.48 0.94 -3.73

Structure: CS[C@@H]1C[C@H](C(F)F)N[C@H](N)C1

35
C10H15N5O4S
S -0.72 -1.91 2.82
N -1.23 1.42 -1.16
H -1.96 -1.11 -1.45
N 0.78 3.44 -1.93
C -0.91 -1.09 -1.14
O 0.59 3.65 0.24
C 2.94 1.48 -0.29
O 3.42 0.26 -0.06
H 2.65 -0.34 -0.09
C 0.90 2.87 -0.77
C -1.31 -1.37 1.20
H -2.24 1.37 -1.05
C -0.64 0.28 -0.50
H 1.17 -0.43 2.49
H -2.32 -3.41 -0.46
H -2.17 0.63 0.99
H -0.29 -1.27 -2.02
H -0.76 -3.94 -1.10
C 1.03 -1.48 2.73
O -1.01 1.31 -2.56
C -1.25 -3.47 -0.25
O 3.60 2.47 -0.31
C -1.19 0.14 0.93
H -0.55 0.65 1.65
H 1.56 -2.10 2.01
C 1.44 1.51 -0.50
H 1.44 -1.67 3.72
H 0.40 -2.16 0.16
H -1.11 -4.10 0.62
C -0.68 -2.08 -0.00
N 0.18 4.87 -0.39
N 0.30 4.70 -1.62
H -0.49 2.10 -2.77
H -2.37 -1.64 1.24
N 0.81 0.42 -0.39

Structure: CS[C@H]1C[C@](/N=C(/C(=O)O)c2nnno2)(NO)C[C@@H]1C